Relaxed molecules: computed positions (Å); atoms in the order of the SMILES, hydrogens last

atom,x (Å),y (Å),z (Å)
C1,0.795,0.490,-2.986
O2,1.335,-0.080,-1.783
C3,0.424,-0.618,-0.978
O4,-0.747,-0.733,-1.235
C5,1.052,-1.133,0.277
C6,0.784,-0.657,1.489
S7,-0.226,0.771,1.755
C8,-1.868,0.133,1.759
O9,-0.084,1.633,0.619
O10,0.087,1.245,3.070
H11,1.646,0.904,-3.513
H12,0.079,1.267,-2.732
H13,0.306,-0.279,-3.579
H14,1.740,-1.960,0.160
H15,1.218,-1.069,2.389
H16,-1.962,-0.594,2.561
H17,-2.516,0.987,1.943
H18,-2.063,-0.307,0.784

Bonds of each atom but hydrogen, with their lengths:
C1: O2 1.437, H11 1.083, H12 1.087, H13 1.087
O2: C1 1.437, C3 1.329
C3: O2 1.329, O4 1.204, C5 1.495
O4: C3 1.204
C5: C3 1.495, C6 1.329, H14 1.082
C6: C5 1.329, S7 1.769, H15 1.081
S7: C6 1.769, C8 1.762, O9 1.433, O10 1.432
C8: S7 1.762, H16 1.087, H17 1.088, H18 1.087
O9: S7 1.433
O10: S7 1.432

Double bonds: C3=O4, C5=C6, S7=O9, S7=O10

SMILES: COC(=O)/C=C\S(C)(=O)=O

---

atom,x (Å),y (Å),z (Å)
N1,4.578,-1.109,1.035
C2,3.584,-0.747,1.499
C3,2.340,-0.310,2.130
O4,1.640,0.476,1.169
C5,0.455,0.975,1.547
S6,-0.207,0.802,3.022
C7,-0.191,1.670,0.379
C8,-0.803,0.649,-0.551
C9,-2.095,0.181,-0.317
C10,-2.662,-0.783,-1.142
C11,-1.913,-1.271,-2.197
F12,-2.455,-2.199,-3.000
C13,-0.627,-0.832,-2.456
C14,-0.076,0.133,-1.621
H15,1.738,-1.169,2.423
H16,2.552,0.278,3.021
H17,0.570,2.247,-0.146
H18,-0.952,2.346,0.762
H19,-2.662,0.570,0.518
H20,-3.662,-1.153,-0.977
H21,-0.081,-1.240,-3.292
H22,0.929,0.485,-1.805

Bonds of each atom but hydrogen, with their lengths:
N1: C2 1.155
C2: N1 1.155, C3 1.462
C3: C2 1.462, O4 1.425, H15 1.089, H16 1.088
O4: C3 1.425, C5 1.340
C5: O4 1.340, S6 1.626, C7 1.505
S6: C5 1.626
C7: C5 1.505, C8 1.511, H17 1.090, H18 1.088
C8: C7 1.511, C9 1.394, C14 1.393
C9: C8 1.394, C10 1.390, H19 1.082
C10: C9 1.390, C11 1.383, H20 1.079
C11: C10 1.383, F12 1.342, C13 1.383
F12: C11 1.342
C13: C11 1.383, C14 1.390, H21 1.079
C14: C8 1.393, C13 1.390, H22 1.081

Double bond: C5=S6
Triple bond: N1#C2
Aromatic bonds: C8:C9, C8:C14, C9:C10, C10:C11, C11:C13, C13:C14

SMILES: N#CCOC(=S)Cc1ccc(F)cc1